Distorted molecules, calculated positions (Å) and forces (eV/Å, ±0.009). Atoms in the order of the SMILES, hydrogens last

**CC(=O)C/C=C/C=N\CC(C)=O**

Energy above the relaxed shape: 2.48 eV

atom x y z Fx Fy Fz
C1 2.96 -0.48 0.15 0.37 -0.45 -0.83
C2 2.61 -1.75 -0.58 3.47 -2.38 -5.63
O3 3.40 -2.26 -1.84 -4.62 2.97 7.30
C4 1.40 -2.52 -0.06 0.78 -0.11 -0.75
C5 0.18 -1.96 -0.72 -0.10 0.09 -0.16
C6 -0.66 -1.10 -0.12 0.04 -0.01 0.04
C7 -1.77 -0.50 -0.86 -0.03 -0.03 -0.02
N8 -2.56 0.44 -0.48 0.04 0.00 0.00
C9 -2.35 1.01 0.85 -0.03 -0.01 0.02
C10 -1.18 1.98 0.79 -0.01 0.02 -0.03
C11 -1.42 3.25 0.01 0.01 -0.02 0.01
O12 -0.12 1.72 1.32 0.02 -0.02 0.00
H13 3.35 -0.74 1.14 0.02 -0.08 0.00
H14 2.07 0.13 0.31 -0.07 -0.06 -0.07
H15 3.71 0.07 -0.40 0.00 0.04 0.06
H16 1.53 -3.56 -0.31 -0.06 -0.04 0.02
H17 1.32 -2.40 1.02 0.13 0.06 -0.01
H18 0.02 -2.22 -1.76 0.03 -0.01 0.03
H19 -0.48 -0.80 0.90 0.01 0.01 0.00
H20 -1.94 -0.88 -1.86 0.00 0.00 0.00
H21 -3.26 1.54 1.13 0.01 -0.01 0.00
H22 -2.13 0.26 1.61 -0.01 0.01 0.00
H23 -2.13 3.87 0.56 -0.01 0.00 0.00
H24 -1.87 3.00 -0.95 0.00 0.01 0.01
H25 -0.49 3.79 -0.12 0.01 0.00 -0.01

**C=C[C@H](CCl)C[C@H](S)C=C**

Energy above the relaxed shape: 0.16 eV

atom x y z Fx Fy Fz
C1 2.40 -1.22 -0.67 -3.34 -1.05 1.49
C2 1.25 -0.85 -1.23 -0.08 -0.04 0.06
C3 -0.10 -1.22 -0.69 0.02 0.01 -0.01
C4 -0.93 -1.99 -1.71 -0.01 -0.04 0.00
Cl5 -1.31 -1.02 -3.17 0.00 0.00 0.00
C6 -0.85 0.01 -0.17 0.00 0.02 -0.02
C7 -0.17 0.71 0.99 0.00 0.02 0.01
S8 -0.10 -0.45 2.40 0.00 -0.01 0.02
C9 -0.90 1.95 1.38 0.01 0.01 -0.02
C10 -0.34 3.16 1.41 -0.01 -0.02 0.01
H11 3.27 -0.94 -1.06 3.48 1.09 -1.55
H12 2.42 -1.82 0.23 -0.07 -0.01 0.02
H13 1.25 -0.24 -2.13 0.01 0.00 0.01
H14 0.05 -1.92 0.14 0.00 0.01 -0.01
H15 -1.89 -2.29 -1.28 0.02 0.00 -0.01
H16 -0.40 -2.87 -2.06 -0.01 0.03 0.01
H17 -1.86 -0.29 0.13 0.00 0.00 0.00
H18 -0.96 0.73 -0.99 0.00 0.00 0.01
H19 0.86 0.96 0.71 -0.01 0.00 0.00
H20 0.37 0.43 3.29 0.00 -0.01 -0.01
H21 -1.94 1.82 1.66 0.00 0.00 0.00
H22 0.70 3.30 1.15 0.01 0.01 -0.01
H23 -0.90 4.04 1.69 0.00 0.00 0.00

**CC(=O)c1cccnc1P(C)(C)=O**

Energy above the relaxed shape: 0.46 eV

atom x y z Fx Fy Fz
C1 -0.02 -2.35 2.00 -1.48 1.04 2.63
C2 0.39 -0.91 1.77 0.41 -0.47 0.16
O3 1.45 -0.43 2.14 -0.19 -0.19 0.06
C4 -0.57 -0.03 1.05 -1.73 0.91 0.05
C5 -1.78 0.41 1.67 0.38 1.31 -2.39
C6 -2.62 1.35 1.01 3.40 -1.76 -1.39
C7 -2.21 1.76 -0.29 -1.29 0.51 1.08
N8 -1.13 1.31 -0.90 1.09 -0.67 0.12
C9 -0.31 0.44 -0.24 -0.59 0.52 -0.41
P10 1.10 -0.25 -1.16 -0.41 1.44 -1.29
C11 2.48 0.81 -0.83 0.17 1.13 0.35
C12 0.69 -0.01 -2.90 0.16 1.10 -0.05
O13 1.31 -1.64 -0.82 0.29 -1.93 0.69
H14 -0.03 -2.84 1.07 0.08 -0.66 -1.01
H15 0.66 -2.81 2.76 -0.49 0.24 -0.76
H16 -1.11 -2.32 2.43 1.95 -0.19 -0.77
H17 -2.02 0.11 2.63 -0.37 -0.64 1.59
H18 -3.49 1.70 1.44 -1.56 0.65 0.82
H19 -2.81 2.50 -0.84 0.42 -0.56 0.27
H20 3.37 0.52 -1.40 -0.12 -0.11 -0.03
H21 2.69 0.74 0.24 0.10 -0.09 -0.03
H22 2.25 1.88 -1.04 0.05 -0.65 -0.03
H23 -0.19 -0.61 -3.15 -0.02 0.08 -0.07
H24 1.54 -0.31 -3.53 -0.10 -0.19 0.24
H25 0.51 1.07 -3.10 -0.13 -0.82 0.16

**C=CC[C@H]1N[C@@H]1C#CC**

Energy above the relaxed shape: 4.87 eV

atom x y z Fx Fy Fz
C1 3.68 -1.73 0.67 -0.59 7.35 8.02
C2 2.94 -0.55 0.81 0.98 -3.35 -1.42
C3 2.00 -0.08 -0.22 0.43 0.79 -4.54
C4 0.58 0.18 0.21 4.30 -16.64 -3.53
N5 0.28 1.14 0.91 -4.71 8.90 10.43
C6 -0.35 1.00 -0.31 -1.13 5.96 -7.42
C7 -1.69 0.78 -0.58 -6.93 -1.39 0.83
C8 -2.95 0.66 -0.58 4.02 1.02 -0.13
C9 -4.42 0.50 -0.64 5.79 -7.09 -5.74
H10 4.28 -2.08 1.53 -0.19 0.09 -0.84
H11 3.51 -2.24 -0.10 -1.00 -4.52 -6.53
H12 2.87 0.10 1.64 0.70 0.37 1.48
H13 2.00 -0.76 -1.25 -0.04 1.52 2.71
H14 2.29 0.96 -0.59 0.22 -1.16 0.35
H15 0.10 -0.97 0.37 0.94 2.72 0.19
H16 -0.54 1.04 1.59 2.15 -0.06 -0.41
H17 -0.02 1.80 -1.06 0.06 -1.08 0.82
H18 -4.92 0.83 -1.46 -0.72 1.35 -2.61
H19 -4.58 -0.68 -0.71 0.22 2.29 0.22
H20 -4.90 0.75 0.10 -4.50 2.90 8.11

**O=C/C=C\CCl**

Energy above the relaxed shape: 0.79 eV

atom x y z Fx Fy Fz
O1 1.60 0.51 -1.14 -0.43 -0.34 -1.43
C2 0.58 0.18 -1.77 0.18 1.44 7.79
C3 -0.68 0.07 -0.96 0.23 -0.46 0.47
C4 -0.76 -0.02 0.42 -2.33 -0.16 -2.96
C5 0.31 -0.04 1.37 3.21 0.98 0.91
Cl6 -0.03 -1.23 2.74 0.13 0.96 -0.76
H7 0.58 0.01 -2.73 -0.02 -0.92 -4.95
H8 -1.60 -0.03 -1.53 -0.04 0.16 0.19
H9 -1.81 -0.11 0.80 0.89 0.03 -0.09
H10 1.29 -0.37 0.86 -1.63 0.62 1.11
H11 0.47 1.06 1.77 -0.21 -2.31 -0.28

**N#CC/C(O)=C\C1CC1**

Energy above the relaxed shape: 6.17 eV

atom x y z Fx Fy Fz
N1 1.12 -0.58 3.46 1.75 4.35 -10.81
C2 1.33 -0.10 2.21 -3.32 -6.52 18.42
C3 1.63 0.11 0.97 0.72 2.14 -8.63
C4 0.64 1.11 0.36 2.01 3.74 1.73
O5 0.98 2.50 0.82 -0.42 -2.98 -0.37
C6 -0.35 0.97 -0.47 3.18 -9.20 0.19
C7 -0.52 -0.42 -1.32 1.80 3.80 -0.50
C8 -1.90 -1.01 -1.31 1.58 7.44 10.41
C9 -0.67 -1.51 -0.47 -3.51 2.27 4.59
H10 2.62 0.59 0.87 0.05 -0.08 -0.10
H11 1.58 -0.75 0.25 0.24 0.24 1.04
H12 0.24 3.02 0.50 -0.11 0.28 -0.01
H13 -0.77 1.59 -1.01 -4.04 6.92 -4.00
H14 0.11 -0.54 -2.28 -0.87 0.54 1.57
H15 -2.62 -0.24 -0.55 1.63 -2.74 -2.97
H16 -2.13 -1.47 -2.08 -2.78 -4.17 -6.42
H17 -0.56 -2.41 -0.69 2.03 -7.29 -2.66
H18 -0.74 -1.57 0.67 0.06 1.26 -1.49

**C[C@H](F)B(O)O**

Energy above the relaxed shape: 3.31 eV

atom x y z Fx Fy Fz
C1 -0.32 1.48 -0.19 -9.78 -2.57 6.99
C2 -0.71 -0.01 0.28 1.60 3.02 -2.08
F3 -0.89 0.02 1.61 -0.50 -0.17 1.74
B4 0.47 -0.94 -0.16 -1.44 -0.70 5.11
O5 0.71 -0.90 -1.43 5.43 -4.27 -2.49
O6 1.02 -1.73 0.90 3.02 -1.73 -10.57
H7 -0.33 1.61 -1.10 0.83 0.86 -9.49
H8 0.41 1.75 0.34 6.11 2.48 3.68
H9 -1.29 2.24 0.11 2.46 -2.06 -0.35
H10 -1.59 -0.25 -0.25 -1.33 -0.53 -0.27
H11 1.56 -1.65 -1.50 -3.44 3.11 -0.32
H12 0.76 -1.50 1.67 -2.98 2.57 8.05

**OCC/C=C\C=C/B(O)O**

Energy above the relaxed shape: 7.74 eV

atom x y z Fx Fy Fz
O1 -0.98 1.90 1.68 -0.26 0.69 -1.97
C2 -2.08 1.15 2.03 -0.96 -0.80 -3.69
C3 -1.82 -0.33 1.67 -0.17 0.31 25.79
C4 -1.63 -0.30 0.54 4.17 -4.89 -29.65
C5 -0.45 -0.49 -0.32 -3.37 1.01 -1.50
C6 0.87 -0.30 0.14 3.60 0.07 1.41
C7 2.10 -0.27 -0.56 -2.56 1.38 7.49
B8 2.32 -0.48 -1.90 1.25 -3.19 -10.87
O9 1.38 -0.85 -2.97 -1.04 1.00 2.29
O10 3.61 -0.66 -2.39 1.63 0.74 -2.18
H11 -0.99 1.79 0.71 0.83 0.57 0.63
H12 -2.14 1.22 2.99 -0.81 0.43 6.37
H13 -3.05 1.34 1.57 0.07 1.03 -0.27
H14 -2.56 -0.98 2.13 -0.19 0.07 -0.13
H15 -0.76 -0.42 2.42 -2.45 -0.38 -2.13
H16 -2.63 -0.70 -0.32 2.44 1.65 2.65
H17 -0.60 -0.62 -1.53 0.34 0.41 3.37
H18 1.08 -0.20 1.25 -0.97 0.01 -1.36
H19 3.00 -0.06 0.07 -1.07 -0.36 -0.66
H20 1.60 -1.02 -3.89 0.66 0.21 0.65
H21 3.79 -0.69 -3.43 -1.13 0.06 3.77